## Computed reaction enthalpies from bond strengths (isolated molecules, 298.15 K, bond dissociation enthalpies in kcal/mol, ±0.5 kcal/mol)

NC(=O)n1nncc1F + hydrogen fluoride, F → fluorine, FF + NC(=O)n1ccnn1: ΔH 100.5 kcal/mol
  broken: F-C in NC(=O)n1nncc1F 125.7, F-H in hydrogen fluoride, F 136.3
  formed: F-F in fluorine, FF 38.3, C-H in NC(=O)n1ccnn1 123.2